**Calculated vibrations (gas phase, harmonic)**

N#C[C@@]1([C@@H](CCO)Nc2cc(N)cs2)C[C@H]2CCC[C@@H](O)[C@H]21, C16H23N3O2S

Vibrational wavenumbers, cm⁻¹: 17, 35, 41, 47, 64, 99, 101, 117, 126, 150, 158, 192, 204, 218, 223, 243, 257, 263, 320, 324, 339, 359, 368, 408, 418, 427, 449, 456, 486, 503, 530, 549, 552, 559, 598, 611, 644, 650, 688, 717, 724, 730, 747, 771, 803, 810, 832, 858, 864, 869, 892, 928, 937, 954, 977, 992, 1002, 1013, 1027, 1033, 1060, 1100, 1101, 1108, 1115, 1129, 1134, 1146, 1160, 1174, 1192, 1199, 1225, 1238, 1239, 1246, 1253, 1279, 1281, 1292, 1297, 1304, 1324, 1338, 1345, 1362, 1367, 1376, 1386, 1392, 1394, 1398, 1427, 1442, 1459, 1478, 1481, 1483, 1499, 1502, 1510, 1521, 1556, 1629, 1667, 2267, 2979, 3022, 3025, 3034, 3044, 3050, 3053, 3054, 3061, 3086, 3088, 3089, 3094, 3106, 3110, 3156, 3200, 3251, 3521, 3556, 3656, 3743, 3823
Zero-point energy: 999 kJ/mol
Entropy at 298.15 K (vibrations below 60 cm^-1 counted as 60): 637.6 J/(mol K)
Rotational constants (GHz): 0.361, 0.180, 0.151

N#C[C@@]1(C(F)F)CC[C@@H]1[C@@H](O)c1ncn[nH]1, C9H10F2N4O

Vibrational wavenumbers, cm⁻¹: 38, 57, 73, 89, 118, 130, 154, 173, 212, 224, 236, 246, 304, 330, 365, 430, 471, 504, 533, 582, 588, 614, 682, 701, 712, 774, 808, 839, 907, 921, 967, 980, 1001, 1040, 1052, 1087, 1097, 1115, 1125, 1130, 1150, 1192, 1205, 1208, 1215, 1244, 1269, 1278, 1296, 1307, 1313, 1323, 1395, 1409, 1412, 1428, 1456, 1486, 1507, 1526, 1602, 2292, 3055, 3075, 3084, 3098, 3138, 3152, 3164, 3280, 3675, 3850
Zero-point energy: 517 kJ/mol
Entropy at 298.15 K (vibrations below 60 cm^-1 counted as 60): 505.3 J/(mol K)
Rotational constants (GHz): 0.795, 0.429, 0.366

N#C[C@@]1(C(F)F)CCNc2ccncc21, C10H9F2N3

Vibrational wavenumbers, cm⁻¹: 43, 79, 93, 127, 142, 187, 227, 285, 305, 314, 377, 401, 416, 448, 479, 497, 523, 549, 576, 594, 655, 688, 762, 770, 830, 854, 870, 946, 950, 996, 1012, 1035, 1087, 1110, 1122, 1132, 1156, 1182, 1222, 1233, 1249, 1280, 1313, 1337, 1345, 1377, 1386, 1402, 1424, 1447, 1489, 1510, 1526, 1561, 1628, 1652, 2292, 3054, 3071, 3103, 3109, 3132, 3148, 3174, 3191, 3635
Zero-point energy: 479 kJ/mol
Entropy at 298.15 K (vibrations below 60 cm^-1 counted as 60): 459.1 J/(mol K)
Rotational constants (GHz): 0.913, 0.555, 0.462

N#C[C@@]1(C(F)F)CSCc2c(Cl)nsc21, C8H5ClF2N2S2

Vibrational wavenumbers, cm⁻¹: 46, 71, 73, 116, 127, 145, 160, 181, 256, 278, 294, 307, 341, 354, 411, 427, 464, 516, 548, 585, 598, 610, 679, 751, 764, 799, 806, 843, 854, 892, 1014, 1034, 1095, 1137, 1142, 1160, 1187, 1219, 1252, 1282, 1314, 1384, 1392, 1401, 1424, 1465, 1472, 1587, 2293, 3046, 3071, 3109, 3132, 3140
Zero-point energy: 323 kJ/mol
Entropy at 298.15 K (vibrations below 60 cm^-1 counted as 60): 492.8 J/(mol K)
Rotational constants (GHz): 0.692, 0.350, 0.275

N#C[C@@]1(C(N)=O)OC[C@]1(Cl)CC(=O)c1nn[nH]c1B(O)OC(=O)O, C10H9BClN5O7

Vibrational wavenumbers, cm⁻¹: 10, 19, 30, 46, 56, 68, 71, 83, 95, 103, 127, 135, 154, 165, 192, 218, 221, 246, 270, 276, 302, 328, 357, 358, 411, 419, 424, 456, 474, 517, 552, 562, 598, 600, 608, 631, 637, 649, 679, 694, 706, 749, 753, 765, 774, 789, 824, 876, 916, 940, 973, 998, 1009, 1025, 1054, 1074, 1094, 1103, 1108, 1117, 1148, 1178, 1192, 1226, 1238, 1249, 1278, 1309, 1327, 1343, 1351, 1367, 1378, 1420, 1433, 1459, 1487, 1507, 1602, 1615, 1754, 1788, 1847, 2296, 3055, 3093, 3135, 3171, 3586, 3630, 3649, 3727, 3775
Zero-point energy: 581 kJ/mol
Entropy at 298.15 K (vibrations below 60 cm^-1 counted as 60): 667.4 J/(mol K)
Rotational constants (GHz): 0.433, 0.124, 0.110

N#C[C@]1([C@@H](N)CCO)C[C@@H](NO)C1, C8H15N3O2

Vibrational wavenumbers, cm⁻¹: 39, 64, 66, 97, 128, 138, 158, 199, 228, 263, 286, 307, 324, 338, 391, 432, 450, 478, 495, 538, 587, 662, 715, 728, 843, 855, 873, 889, 915, 939, 981, 989, 1022, 1026, 1040, 1052, 1095, 1104, 1118, 1151, 1163, 1192, 1230, 1239, 1256, 1273, 1289, 1294, 1320, 1340, 1350, 1391, 1396, 1404, 1420, 1472, 1473, 1484, 1496, 1498, 1522, 1659, 2280, 2977, 3021, 3031, 3051, 3055, 3081, 3090, 3100, 3146, 3148, 3461, 3478, 3569, 3695, 3837
Zero-point energy: 629 kJ/mol
Entropy at 298.15 K (vibrations below 60 cm^-1 counted as 60): 491.5 J/(mol K)
Rotational constants (GHz): 1.422, 0.396, 0.362